Reaction energies (computed, isolated molecules, 298.15 K, from a machine-learned potential, ±0.03 eV)

reaction: type | heat of reaction (eV)
- C=CC(OC=C[N+](=O)[O-])c1ccccc1 + bromine, BrBr → O=[N+]([O-])C=COC(c1ccccc1)C(Br)CBr: addition of bromine to the C=C bond | -1.273
- C=CC(OC=C[N+](=O)[O-])c1ccccc1 + bromine, BrBr → C=CC(OC(Br)C(Br)[N+](=O)[O-])c1ccccc1: addition of bromine to the C=C bond | -0.953
- CC(=O)Oc1coc(C(C)(C)C)n1 + methane, C → ethane, CC + CC(C)(C)c1nc(OC=O)co1: exchange of groups with methane | 0.450
- CC(=O)Oc1coc(C(C)(C)C)n1 + water, O → acetic acid, CC(=O)O + CC(C)(C)c1nc(O)co1: hydrolysis of the C(=O)-O bond | -0.083
- Sc1cc(-c2ccccc2)on1 + nitric acid, O[N+](=O)[O-] → O=[N+]([O-])c1c(S)noc1-c1ccccc1 + water, O: nitration of the aromatic ring with nitric acid | -0.949
- Sc1cc(-c2ccccc2)on1 + chlorine, ClCl → Sc1cc(-c2cccc(Cl)c2)on1 + hydrogen chloride, Cl: chlorination of the aromatic ring | -1.251
- CC(=O)CCOC(=S)CC(F)F + hydrogen cyanide, C#N → CC(O)(C#N)CCOC(=S)CC(F)F: addition of hydrogen cyanide to the carbonyl group | -0.452
- CC(=O)CCOC(=S)CC(F)F + methane, C → CC(=O)CCOC=S + CCC(F)F: exchange of groups with methane | 0.299
- C=C(C)C1NC1c1ccco1 + hydrogen chloride, Cl → CC(CCl)C1NC1c1ccco1: addition of hydrogen chloride to the C=C bond | -0.575
- C=C(C)C1NC1c1ccco1 + 1,3-butadiene, C=CC=C → CC1(C2NC2c2ccco2)CC=CCC1: Diels-Alder reaction with 1,3-butadiene | -1.648
- C#CCC1OC1CN + methane, C → acetylene, C#C + CCC1OC1CN: exchange of groups with methane | 0.269
- C#CCC1OC1CN + chlorine, ClCl → C#CC(Cl)C1OC1CN + hydrogen chloride, Cl: chlorination of a saturated carbon | -1.111